# Electron affinities of radicals (calculated, isolated molecules, 298.15 K, ±0.02 eV)

| radical | anion | electron affinity (eV) |
| --- | --- | --- |
| CN(C)[C](N)C(=O)OCC(F)(F)F | CN(C)[C-](N)C(=O)OCC(F)(F)F | 1.277 |
| CN(C)C([NH])C(=O)OCC(F)(F)F | CN(C)C([NH-])C(=O)OCC(F)(F)F | 1.842 |
| C=CCC([O])CP(C)(C)=O | C=CCC([O-])CP(C)(C)=O | 2.574 |
| CC(=O)[N]C(Nc1ccc([N+](=O)[O-])cc1)C(=O)O | CC(=O)[N-]C(Nc1ccc([N+](=O)[O-])cc1)C(=O)O | 4.442 |
| CC(=O)N[C](Nc1ccc([N+](=O)[O-])cc1)C(=O)O | CC(=O)N[C-](Nc1ccc([N+](=O)[O-])cc1)C(=O)O | 2.360 |
| CC(=O)NC([N]c1ccc([N+](=O)[O-])cc1)C(=O)O | CC(=O)NC([N-]c1ccc([N+](=O)[O-])cc1)C(=O)O | 3.427 |
| CC(=O)NC(Nc1ccc([N+](=O)[O-])cc1)C([O])=O | CC(=O)NC(Nc1ccc([N+](=O)[O-])cc1)C(=O)[O-] | 4.727 |
| CSCC=CC(=O)[CH]S(C)(=O)=O | CSCC=CC(=O)[CH-]S(C)(=O)=O | 3.273 |
| [CH2]S(=O)(=O)CC(=O)C=CCSC | [CH2-]S(=O)(=O)CC(=O)C=CCSC | 2.618 |